## Calculated bonds broken and formed (isolated molecules, 298.15 K, bond dissociation enthalpies in kcal/mol, ±0.5 kcal/mol)

Sc1ncc2ccccc2n1 + methane, C → methanethiol, CS + c1ccc2ncncc2c1
Broken: S-C in Sc1ncc2ccccc2n1 87.4, C-H in methane, C 104.7
Formed: S-C in methanethiol, CS 74.4, C-H in c1ccc2ncncc2c1 108.8
ΔH = 192.1 - 183.2 = 8.9 kcal/mol